Acidities, calculated (isolated molecules, 298.15 K, ±0.5 kcal/mol):

C=CC(CC)SC=CC(C)=O:

ion formed               atom  deprotonation enthalpy (kcal/mol)
C=CC(CC)SC=CC([CH2-])=O  C     361.5

C=CC(CCCO)CC(C)(C)C:

ion formed              atom  deprotonation enthalpy (kcal/mol)
C=CC(CCC[O-])CC(C)(C)C  O     370.0